A molecule relaxed and distorted, computed positions (Å). Atoms in the order of the SMILES, hydrogens last

# CC(=O)CC[C@H](O)[C@@H](O)Cl

0.600 eV higher:
21
positions
C -1.016 -0.560 -2.597
C -1.002 0.075 -1.239
O -1.952 -0.023 -0.485
C 0.241 0.849 -0.871
C 0.313 1.306 0.578
C 0.907 0.391 1.708
O 2.272 0.065 1.337
C 0.140 -0.966 1.847
O -1.196 -0.813 2.040
Cl 0.495 -2.156 0.465
H -0.624 0.119 -3.353
H -0.357 -1.430 -2.562
H -2.021 -0.882 -2.852
H 0.239 1.724 -1.530
H 1.117 0.270 -1.166
H 0.951 2.188 0.632
H -0.679 1.613 0.913
H 0.884 0.839 2.560
H 2.313 -0.681 0.730
H 0.560 -1.479 2.706
H -1.587 -0.392 1.253

Relaxed:
21
positions
C -1.016 -0.560 -2.597
C -1.002 0.075 -1.239
O -1.952 -0.023 -0.485
C 0.241 0.849 -0.871
C 0.313 1.306 0.578
C 0.910 0.331 1.592
O 2.272 0.065 1.337
C 0.140 -0.966 1.847
O -1.196 -0.813 2.040
Cl 0.495 -2.156 0.465
H -0.624 0.119 -3.353
H -0.357 -1.430 -2.562
H -2.021 -0.882 -2.852
H 0.239 1.724 -1.530
H 1.117 0.270 -1.166
H 0.951 2.188 0.632
H -0.679 1.613 0.913
H 0.884 0.839 2.560
H 2.313 -0.681 0.730
H 0.560 -1.479 2.706
H -1.587 -0.392 1.253